**Enthalpies of isomers of C11H14OS (computed, gas phase, 298.15 K, ±0.2 kcal/mol)**

isomer                  relative enthalpy (kcal/mol)
COC/C=C(/c1cccs1)C1CC1  1.1
COC/C=C(\c1cccs1)C1CC1  0.0